Conformers of C1=C[C@H]([C@H]2CO2)CCC1, calculated (isolated molecules, atoms numbered as in the SMILES, hydrogens last, from a machine-learned potential, ±0.4 kJ/mol):

| conformer | shape | ΔE (kJ/mol) |
| --- | --- | --- |
| 1 | C2-C3-C4-C5 91° | 0.0 |
| 2 | C2-C3-C4-C5 -29° | 0.6 |
| 3 | C2-C3-C4-C5 91° | 0.6 |
| 4 | C2-C3-C4-C5 -29° | 2.6 |
| 5 | C2-C3-C4-C5 -147° | 4.7 |